Calculated conformers (isolated molecules, atoms numbered as in the SMILES, hydrogens last, machine-learned potential, ±0.004 eV)

**CN(C)[C@@H]1CC[C@H]1C=O**

conformer  shape                               energy above the lowest (eV)
1          C1-N2-C4-C5 -67°; C6-C7-C8-O9 107°  0.000
2          C1-N2-C4-C5 -65°; C6-C7-C8-O9 8°    0.009
3          C1-N2-C4-C5 -177°; C6-C7-C8-O9 24°  0.040
4          C1-N2-C4-C5 45°; C6-C7-C8-O9 -1°    0.077

**FC(F)(F)O[C@@H]1CC[C@@H]2CNC[C@@H]2O1**

conformer  shape                                                                                             energy above the lowest (eV)
1          F1-C2-O5-C6 -54°; C2-O5-C6-C7 -148°; O5 on C6 equatorial; C10 on C9 axial; C12 on C13 equatorial  0.000
2          F1-C2-O5-C6 -178°; C2-O5-C6-C7 -150°; O5 on C6 axial; C10 on C9 equatorial; C12 on C13 axial      0.026
3          F1-C2-O5-C6 -175°; C2-O5-C6-C7 -146°                                                              0.046

**FC(F)(F)O[C@@H]1CC[C@@H]2CNC[C@H]2O1**

conformer  shape                                                                                              energy above the lowest (eV)
1          F1-C2-O5-C6 -80°; C2-O5-C6-C7 -174°; O5 on C6 axial; C10 on C9 equatorial; C12 on C13 equatorial   0.000
2          F1-C2-O5-C6 -178°; C2-O5-C6-C7 -150°; O5 on C6 axial; C10 on C9 equatorial; C12 on C13 equatorial  0.014
3          F1-C2-O5-C6 -39°; C2-O5-C6-C7 -66°; O5 on C6 axial; C10 on C9 equatorial; C12 on C13 equatorial    0.104
4          F1-C2-O5-C6 66°; C2-O5-C6-C7 -147°                                                                 0.296
5          F1-C2-O5-C6 -51°; C2-O5-C6-C7 76°                                                                  0.309